Calculated positions (Å), relaxed molecules. Atoms in the order of the SMILES, hydrogens last

**CC(=O)CC(=O)C(=O)O**

Positions:
C1 -2.257 -0.826 0.130
C2 -0.805 -0.660 0.462
O3 -0.075 -1.584 0.735
C4 -0.260 0.764 0.456
C5 1.228 0.713 0.299
O6 2.035 1.045 1.135
C7 1.735 0.188 -1.052
O8 0.994 -0.054 -1.963
O9 3.056 0.063 -1.103
H10 -2.395 -0.609 -0.930
H11 -2.863 -0.114 0.691
H12 -2.573 -1.842 0.339
H13 -0.705 1.329 -0.363
H14 -0.508 1.245 1.401
H15 3.395 0.343 -0.237

**O=[N+]([O-])c1ccc(/N=C\C=C\C(F)(F)F)cc1**

Positions:
O1 5.000 -0.273 -0.470
N2 4.196 -0.344 0.448
O3 4.462 -0.144 1.625
C4 2.813 -0.692 0.113
C5 2.479 -0.914 -1.215
C6 1.171 -1.248 -1.529
C7 0.208 -1.328 -0.521
N8 -1.101 -1.710 -0.864
C9 -2.078 -0.915 -0.656
C10 -2.004 0.460 -0.157
C11 -3.115 1.153 0.098
C12 -3.096 2.559 0.601
F13 -1.860 3.046 0.715
F14 -3.777 3.367 -0.218
F15 -3.675 2.640 1.805
C16 0.571 -1.114 0.810
C17 1.881 -0.795 1.134
H18 3.239 -0.831 -1.977
H19 0.883 -1.442 -2.551
H20 -3.071 -1.289 -0.894
H21 -1.033 0.910 -0.009
H22 -4.104 0.733 -0.034
H23 -0.175 -1.208 1.588
H24 2.186 -0.620 2.154

N8=C9 Z: C7 and C10 on the same side
C10=C11 E: C9 and C12 on opposite sides

**C=CC[C@H]1CC[C@@H](c2cccs2)CC1**

Positions:
C1 0.115 2.485 3.799
C2 0.167 1.170 3.593
C3 -0.702 0.414 2.639
C4 0.096 -0.334 1.569
C5 -0.812 -1.246 0.748
C6 -0.033 -2.009 -0.318
C7 0.783 -1.098 -1.248
C8 -0.035 -0.437 -2.323
C9 0.103 -0.660 -3.668
C10 -0.796 0.093 -4.471
C11 -1.615 0.886 -3.723
S12 -1.292 0.717 -2.050
C13 1.635 -0.122 -0.421
C14 0.844 0.623 0.648
H15 0.775 2.972 4.502
H16 -0.595 3.107 3.268
H17 0.896 0.581 4.143
H18 -1.401 1.101 2.154
H19 -1.302 -0.312 3.196
H20 0.837 -0.967 2.077
H21 -1.599 -0.643 0.285
H22 -1.315 -1.956 1.408
H23 0.669 -2.682 0.184
H24 -0.704 -2.630 -0.912
H25 1.472 -1.740 -1.803
H26 0.835 -1.348 -4.064
H27 -0.833 0.046 -5.549
H28 -2.386 1.559 -4.060
H29 2.134 0.582 -1.089
H30 2.417 -0.706 0.073
H31 1.520 1.252 1.231
H32 0.122 1.301 0.182

C7 [C@@H]: H25, C8, C13 clockwise seen from C6

**N#C[C@@H](S)CC(N)=O**

Positions:
N1 1.631 0.821 3.138
C2 1.098 0.253 2.284
C3 0.420 -0.423 1.180
S4 -1.205 -0.991 1.790
C5 0.313 0.518 -0.017
C6 -0.211 -0.220 -1.234
N7 -0.693 0.573 -2.219
O8 -0.175 -1.433 -1.323
H9 0.995 -1.303 0.900
H10 -1.422 -1.778 0.730
H11 1.306 0.906 -0.264
H12 -0.325 1.365 0.230
H13 -0.726 1.569 -2.125
H14 -1.006 0.145 -3.070

C3 [C@@H]: H9, S4, C5 clockwise seen from C2

**C#CCC=C=CF**

Positions:
C1 -1.410 2.657 -0.689
C2 -0.693 1.888 -0.103
C3 0.160 0.931 0.603
C4 -0.361 -0.478 0.467
C5 0.357 -1.472 0.013
C6 1.062 -2.447 -0.488
F7 1.838 -3.237 0.282
H8 -2.037 3.339 -1.207
H9 0.194 1.200 1.660
H10 1.178 0.986 0.219
H11 -1.385 -0.651 0.776
H12 1.096 -2.716 -1.532

**FC/C=C/[C@@H]1C[C@@H]1c1ccco1**

Positions:
F1 0.103 -4.504 -0.632
C2 0.103 -3.438 0.269
C3 -0.847 -2.387 -0.180
C4 -0.460 -1.142 -0.465
C5 -1.372 -0.067 -0.880
C6 -0.911 0.951 -1.892
C7 -1.086 1.371 -0.468
C8 0.101 1.680 0.336
C9 1.363 2.080 0.032
C10 2.065 2.190 1.276
C11 1.174 1.851 2.238
O12 -0.028 1.534 1.688
H13 -0.178 -3.850 1.237
H14 1.118 -3.048 0.322
H15 -1.890 -2.670 -0.262
H16 0.591 -0.882 -0.380
H17 -2.418 -0.335 -0.911
H18 -1.627 1.303 -2.618
H19 0.101 0.847 -2.257
H20 -1.963 1.959 -0.235
H21 1.741 2.282 -0.954
H22 3.087 2.485 1.429
H23 1.232 1.789 3.308

C3=C4 E: C2 and C5 on opposite sides